# Vibrations of O=C(O)/C=C/[C@H](O)c1ccc(C(F)(F)F)cc1, C11H9F3O3 (computed, gas phase, harmonic)

Vibrational wavenumbers, cm⁻¹: 1, 22, 30, 42, 86, 131, 148, 159, 184, 234, 256, 267, 287, 317, 399, 403, 413, 448, 487, 540, 584, 593, 603, 617, 640, 662, 696, 739, 765, 784, 839, 858, 862, 903, 946, 977, 986, 996, 1015, 1037, 1090, 1121, 1134, 1167, 1179, 1202, 1208, 1218, 1226, 1274, 1305, 1318, 1339, 1358, 1370, 1396, 1415, 1450, 1556, 1632, 1668, 1714, 1799, 2995, 3177, 3179, 3193, 3212, 3213, 3229, 3776, 3842
Zero-point energy: 5.078 eV
Entropy at 298.15 K (vibrations below 60 cm^-1 counted as 60): 529.1 J/(mol K)
Rotational constants (GHz): 1.042, 0.171, 0.162